Computed enthalpies of isomers (gas phase, 298.15 K):

C8H9NO3S (±1 kJ/mol)

isomer,enthalpy above the lowest of these (kJ/mol)
C=C/C=C(/CC#N)C(=O)S(C)(=O)=O,7
C=C/C=C(\CC#N)C(=O)S(C)(=O)=O,0

C19H21NO2S (±4 kJ/mol)

isomer,enthalpy above the lowest of these (kJ/mol)
C#Cc1ccccc1Oc1cc(O)c(NC)c(S)c1C(C)(C)C,307
COC(=O)c1cc(C(C)(C)C)c(/N=C/c2ccccc2)cc1S,63
CCO[C@H]1CC[C@@H](NC(=O)c2ccccc2)c2ccccc2S1,44
Cc1c(NC(=O)[C@]23CCCC[C@H]2OCS3)ccc2ccccc12,0

C15H23N3O4 (±1.3 kJ/mol)

isomer,enthalpy above the lowest of these (kJ/mol)
COC(=O)[C@]1(C(=O)c2ncon2)CCN(C(C)(C)C)[C@H](C)C1,4
COC(=O)[C@]1(C(=O)c2ncon2)CCN(C(C)(C)C)[C@@H](C)C1,0

C9H9F2N3OS (±3 kJ/mol)

isomer,enthalpy above the lowest of these (kJ/mol)
FC(F)[C@H]1CCCO[C@H]1C#Cc1nnns1,328
OCCc1ncnc2c(CC(F)F)nsc12,0

C7H10FNO (±0.8 kJ/mol)

isomer,enthalpy above the lowest of these (kJ/mol)
O=C1N[C@H](C2CCC2)[C@H]1F,0
O=C1N[C@H](C2CCC2)[C@@H]1F,0

C14H21N3O2 (±1.2 kJ/mol)

isomer,enthalpy above the lowest of these (kJ/mol)
CC(=O)C[C@H](c1ccccc1NO)[C@H]1CC[C@@H](N)N1,8
CC(=O)C[C@H](c1ccccc1NO)[C@H]1CC[C@H](N)N1,4
CC(=O)C[C@H](c1ccccc1NO)[C@@H]1CC[C@@H](N)N1,4
CC(=O)C[C@H](c1ccccc1NO)[C@@H]1CC[C@H](N)N1,0